**Binding of pairs of molecules (computed, gas phase, best geometry found, against the relaxed molecules far apart, machine-learned potential, ±0.004 eV)**

pair: energy gained on contact (eV), closest contact
- CC=O (acetaldehyde) with CCCC (butane): 0.085, H···H 2.55 Å
- S (hydrogen sulfide) with ClCl (chlorine): 0.115, S···Cl 3.17 Å
- C=CC(=C)C (isoprene) with c1ccsc1 (thiophene): 0.145, H···H 2.73 Å
- CC#CN(C)C with COC (dimethyl ether): 0.170, H···O 2.52 Å
- O=CCCl with CBr (bromomethane): 0.181, O···H 2.39 Å
- CSCC(=O)Cl with CC=O (acetaldehyde): 0.214, H···O 2.28 Å
- COC(=N)CBr with CN(C)C (trimethylamine): 0.241, H···N 2.37 Å
- O (water) with CCO (ethanol): 0.270, H···O 1.90 Å
- C/C=C/C=C/N with c1ccncc1 (pyridine): 0.278, H···N 2.13 Å
- N/N=C/C(=O)O with Cl (hydrogen chloride): 0.316, O···H 1.83 Å
- [C-]#N (cyanide) with CC(N)=O (acetamide): 0.996, N···H 1.80 Å
- [SH-] (hydrosulfide) with CNC(C)=O (N-methylacetamide): 1.002, S···H 2.19 Å